# Deprotonation enthalpy by substituent, computed (isolated molecules, 298.15 K, ±0.6 kcal/mol)

substituent: molecule; product; deprotonation enthalpy (kcal/mol)
carboxy: COC(=O)c1cccc(C(=O)CC(=O)O)c1; COC(=O)c1cccc(C(=O)[CH-]C(=O)O)c1; 323.7
nitro: COC(=O)c1cccc(C(=O)C[N+](=O)[O-])c1; COC(=O)c1cccc(C(=O)[CH-][N+](=O)[O-])c1; 329.0
cyano: COC(=O)c1cccc(C(=O)CC#N)c1; COC(=O)c1cccc(C(=O)[CH-]C#N)c1; 331.0
carbamoyl: COC(=O)c1cccc(C(=O)CC(N)=O)c1; COC(=O)c1cccc(C(=O)[CH-]C(N)=O)c1; 332.9
acetyl: COC(=O)c1cccc(C(=O)CC(C)=O)c1; COC(=O)c1cccc(C(=O)[CH-]C(C)=O)c1; 334.3
ethynyl: C#CCC(=O)c1cccc(C(=O)OC)c1; C#C[CH-]C(=O)c1cccc(C(=O)OC)c1; 342.1
methylthio: COC(=O)c1cccc(C(=O)CSC)c1; COC(=O)c1cccc(C(=O)[CH-]SC)c1; 347.6
hydroxymethyl: COC(=O)c1cccc(C(=O)CCO)c1; COC(=O)c1cccc(C(=O)[CH-]CO)c1; 348.9
hydroxy: COC(=O)c1cccc(C(=O)CO)c1; COC(=O)c1cccc(C(=O)[CH-]O)c1; 349.6
aminomethyl: COC(=O)c1cccc(C(=O)CCN)c1; COC(=O)c1cccc(C(=O)[CH-]CN)c1; 352.7
amino: COC(=O)c1cccc(C(=O)CN)c1; COC(=O)c1cccc(C(=O)[CH-]N)c1; 353.3
tert-butyl: COC(=O)c1cccc(C(=O)CC(C)(C)C)c1; COC(=O)c1cccc(C(=O)[CH-]C(C)(C)C)c1; 353.5